## Calculated vibrations (gas phase, harmonic)

### O=C(O)[C@@H]1C=CCC[C@@H]1C1CC1, C10H14O2

Harmonic vibrations (cm^-1): 65, 75, 93, 134, 161, 196, 262, 286, 327, 386, 399, 447, 557, 562, 603, 630, 689, 731, 772, 778, 826, 837, 879, 908, 924, 946, 964, 987, 997, 1015, 1046, 1051, 1077, 1092, 1105, 1144, 1148, 1161, 1194, 1205, 1229, 1246, 1253, 1290, 1298, 1322, 1337, 1371, 1385, 1397, 1435, 1446, 1476, 1483, 1496, 1520, 1706, 1814, 3021, 3022, 3030, 3047, 3066, 3085, 3138, 3146, 3160, 3164, 3189, 3226, 3241, 3771
Zero-point energy: 6.104 eV
Entropy at 298.15 K (vibrations below 60 cm^-1 counted as 60): 433.6 J/(mol K)
Rotational constants (GHz): 1.165, 0.951, 0.647

### C#CCOC(=O)[C@@H](N)C#C, C7H7NO2

Harmonic vibrations (cm^-1): 29, 66, 96, 108, 172, 208, 228, 260, 312, 323, 363, 409, 517, 571, 648, 654, 665, 688, 698, 789, 868, 924, 993, 1002, 1020, 1042, 1139, 1197, 1269, 1271, 1340, 1394, 1429, 1500, 1646, 1811, 2167, 2193, 3075, 3083, 3121, 3463, 3465, 3505, 3598
Zero-point energy: 3.429 eV
Entropy at 298.15 K (vibrations below 60 cm^-1 counted as 60): 430.8 J/(mol K)
Rotational constants (GHz): 2.495, 0.707, 0.613